Computed conformers (isolated molecules, atoms numbered as in the SMILES, hydrogens last, ±0.4 kJ/mol)

FCCCCC1CC1

conformer: shape, energy above the lowest (kJ/mol)
1: F1-C2-C3-C4 180°; C2-C3-C4-C5 -180°; C3-C4-C5-C6 179°; C4-C5-C6-C7 84°, 0.0
2: F1-C2-C3-C4 62°; C2-C3-C4-C5 -177°; C3-C4-C5-C6 -65°; C4-C5-C6-C7 -79°, 0.4
3: F1-C2-C3-C4 -62°; C2-C3-C4-C5 180°; C3-C4-C5-C6 64°; C4-C5-C6-C7 -162°, 0.4
4: F1-C2-C3-C4 59°; C2-C3-C4-C5 63°; C3-C4-C5-C6 176°; C4-C5-C6-C7 -155°, 1.2
5: F1-C2-C3-C4 58°; C2-C3-C4-C5 59°; C3-C4-C5-C6 59°; C4-C5-C6-C7 78°, 2.0

C=CCS(=O)(=O)NCO

1: C1-C2-C3-S4 114°; C2-C3-S4-O5 47°; C3-S4-N7-C8 -100°; S4-N7-C8-O9 -72°; N7-C8-O9-H18 66°; hydrogen bond O9-H···O6 2.22 Å, 0.0
2: C1-C2-C3-S4 102°; C2-C3-S4-O5 -60°; C3-S4-N7-C8 -106°; S4-N7-C8-O9 -70°; N7-C8-O9-H18 68°; hydrogen bond O9-H···O5 2.23 Å, 0.9
3: C1-C2-C3-S4 -111°; C2-C3-S4-O5 52°; C3-S4-N7-C8 -99°; S4-N7-C8-O9 -71°; N7-C8-O9-H18 66°; hydrogen bond O9-H···O6 2.18 Å, 2.0
4: C1-C2-C3-S4 115°; C2-C3-S4-O5 66°; C3-S4-N7-C8 101°; S4-N7-C8-O9 71°; N7-C8-O9-H18 -66°; hydrogen bond O9-H···O6 2.19 Å, 2.8
5: C1-C2-C3-S4 111°; C2-C3-S4-O5 -180°; C3-S4-N7-C8 -108°; S4-N7-C8-O9 67°; N7-C8-O9-H18 -80°, 10.7

O=C(O)C(NCc1ccccc1)C(=O)O

1: O1-C2-O3-H16 179°; O1-C2-C4-N5 -172°; C2-C4-N5-C6 -139°; C4-N5-C6-C7 -172°; N5-C6-C7-C8 89°; hydrogen bond O3-H···N5 1.87 Å; hydrogen bond O15-H···O1 1.80 Å, 0.0
2: O1-C2-O3-H16 176°; O1-C2-C4-N5 -32°; C2-C4-N5-C6 -52°; C4-N5-C6-C7 -179°; N5-C6-C7-C8 -94°; hydrogen bond O3-H···O14 1.73 Å; hydrogen bond O15-H···N5 1.90 Å, 5.5
3: O1-C2-O3-H16 -5°; O1-C2-C4-N5 -27°; C2-C4-N5-C6 -80°; C4-N5-C6-C7 -68°; N5-C6-C7-C8 -58°; hydrogen bond O15-H···N5 1.93 Å, 10.2
4: O1-C2-O3-H16 -177°; O1-C2-C4-N5 166°; C2-C4-N5-C6 147°; C4-N5-C6-C7 57°; N5-C6-C7-C8 76°; hydrogen bond O3-H···N5 1.89 Å, 10.9
5: O1-C2-O3-H16 -5°; O1-C2-C4-N5 -27°; C2-C4-N5-C6 -77°; C4-N5-C6-C7 175°; N5-C6-C7-C8 -93°; hydrogen bond O15-H···N5 1.92 Å, 12.8